## Calculated isomers (gas phase, 298.15 K, ±1 kJ/mol)

### C15H16O

| isomer | ΔH relative to the lowest isomer listed (kJ/mol) |
| --- | --- |
| C=CC/C=C/C=C\C=C\Oc1ccccc1 | 6.6 |
| C=CC/C=C/C=C/C=C/Oc1ccccc1 | 1.6 |
| C=CC/C=C/C=C\C=C/Oc1ccccc1 | 5.7 |
| C=CC/C=C/C=C/C=C\Oc1ccccc1 | 0.0 |

### C7H13NO2

| isomer | ΔH relative to the lowest isomer listed (kJ/mol) |
| --- | --- |
| COCC/C(=N/O)C1CC1 | 7.1 |
| COCC/C(=N\O)C1CC1 | 0.0 |